Computed electron affinities of radicals (gas phase, 298.15 K, ±0.5 kcal/mol)

| radical | anion | electron affinity (kcal/mol) |
| --- | --- | --- |
| CC(C[NH])C(F)(F)F | CC(C[NH-])C(F)(F)F | 25.8 |
| CC([CH]C#N)CC=O | CC([CH-]C#N)CC=O | 39.4 |
| CC([CH]C=O)CC#N | CC([CH-]C=O)CC#N | 54.6 |
| [C]#CCCC(C=C)=NC | [C-]#CCCC(C=C)=NC | 70.5 |